**Enthalpies of isomers of C7H11ClO3, computed (isolated molecules, 298.15 K, ±2 kJ/mol)**

| isomer | relative enthalpy (kJ/mol) |
| --- | --- |
| CC(=O)C[C@H](Cl)CCC(=O)O | 0.0 |
| CCCC(=O)OC(=O)CCCl | 25.0 |
| CC(C)CC(=O)OC(=O)CCl | 32.5 |
| CC(=O)CCOC(=O)CCCl | 47.0 |
| CC(=O)C[C@H](C)OC(=O)CCl | 51.5 |
| C[C@H](CCCl)OC(=O)CC=O | 67.0 |
| O=C(/C=C(\O)CCl)CCCO | 100.5 |
| C[C@H](CCl)OC(=O)C[C@@H]1CO1 | 160.7 |